Binding of pairs of molecules (computed, isolated molecules, best geometry found, against the relaxed molecules far apart, ±0.4 kJ/mol)

{"pair": "COCC(=O)S with C1CCOC1", "binding_energy_kj_per_mol": 24, "closest_contact": "H···O 1.88 Å"}
{"pair": "FC(F)[C@@H]1C=N1 with CN", "binding_energy_kj_per_mol": 23, "closest_contact": "H···N 2.21 Å"}
{"pair": "N/C=C/C(N)=O with C", "binding_energy_kj_per_mol": 7, "closest_contact": "O···H 2.60 Å"}